# Conformers (calculated, gas phase, atoms numbered as in the SMILES, hydrogens last, machine-learned potential, ±0.4 kJ/mol)

## C=C[C@@H]1CCCC[C@@H]1[N+](=O)[O-]

{"conformer": "1", "shape": "C1-C2-C3-C4 -127°; C7-C8-N9-O10 169°; C2 on C3 axial; N9 on C8 equatorial", "relative_energy_kj_per_mol": 0.00}
{"conformer": "2", "shape": "C1-C2-C3-C4 -119°; C7-C8-N9-O10 87°; C2 on C3 equatorial; N9 on C8 axial", "relative_energy_kj_per_mol": 2.34}
{"conformer": "3", "shape": "C1-C2-C3-C4 -13°; C7-C8-N9-O10 168°; C2 on C3 axial; N9 on C8 equatorial", "relative_energy_kj_per_mol": 3.13}
{"conformer": "4", "shape": "C1-C2-C3-C4 128°; C7-C8-N9-O10 178°; C2 on C3 axial; N9 on C8 equatorial", "relative_energy_kj_per_mol": 7.33}
{"conformer": "5", "shape": "C1-C2-C3-C4 -122°; C7-C8-N9-O10 -22°", "relative_energy_kj_per_mol": 22.74}

## C=C[C@@H]1CCCC[C@H]1[N+](=O)[O-]

{"conformer": "1", "shape": "C1-C2-C3-C4 -125°; C7-C8-N9-O10 65°; C2 on C3 equatorial; N9 on C8 equatorial", "relative_energy_kj_per_mol": 0.00}
{"conformer": "2", "shape": "C1-C2-C3-C4 4°; C7-C8-N9-O10 71°; C2 on C3 equatorial; N9 on C8 equatorial", "relative_energy_kj_per_mol": 3.14}
{"conformer": "3", "shape": "C1-C2-C3-C4 -125°; C7-C8-N9-O10 -47°; C2 on C3 axial; N9 on C8 axial", "relative_energy_kj_per_mol": 12.57}
{"conformer": "4", "shape": "C1-C2-C3-C4 -126°; C7-C8-N9-O10 67°", "relative_energy_kj_per_mol": 25.08}
{"conformer": "5", "shape": "C1-C2-C3-C4 2°; C7-C8-N9-O10 62°", "relative_energy_kj_per_mol": 28.07}

## C=C[C@@H](OC/C=C\c1ccncc1)C(F)F

{"conformer": "1", "shape": "C1-C2-C3-O4 121°; C2-C3-O4-C5 -74°; C3-O4-C5-C6 -78°; O4-C5-C6-C7 114°; C6-C7-C8-C9 47°", "relative_energy_kj_per_mol": 0.00}
{"conformer": "2", "shape": "C1-C2-C3-O4 -7°; C2-C3-O4-C5 -87°; C3-O4-C5-C6 -72°; O4-C5-C6-C7 135°; C6-C7-C8-C9 -139°", "relative_energy_kj_per_mol": 1.67}
{"conformer": "3", "shape": "C1-C2-C3-O4 120°; C2-C3-O4-C5 -77°; C3-O4-C5-C6 -77°; O4-C5-C6-C7 113°; C6-C7-C8-C9 47°", "relative_energy_kj_per_mol": 3.77}
{"conformer": "4", "shape": "C1-C2-C3-O4 7°; C2-C3-O4-C5 -132°; C3-O4-C5-C6 74°; O4-C5-C6-C7 87°; C6-C7-C8-C9 149°", "relative_energy_kj_per_mol": 5.03}

## C=C(CO/C=C/[Si](C)(C)C)P(C)C

{"conformer": "1", "shape": "C1-C2-C3-O4 -127°; C2-C3-O4-C5 -178°; C3-O4-C5-C6 0°; C5-C6-Si7-C8 2°; C1-C2-P11-C12 3°", "relative_energy_kj_per_mol": 0.00}
{"conformer": "2", "shape": "C1-C2-C3-O4 11°; C2-C3-O4-C5 81°; C3-O4-C5-C6 -5°; C5-C6-Si7-C8 119°; C1-C2-P11-C12 -7°", "relative_energy_kj_per_mol": 0.31}
{"conformer": "3", "shape": "C1-C2-C3-O4 -8°; C2-C3-O4-C5 180°; C3-O4-C5-C6 -1°; C5-C6-Si7-C8 117°; C1-C2-P11-C12 -145°", "relative_energy_kj_per_mol": 1.05}
{"conformer": "4", "shape": "C1-C2-C3-O4 -102°; C2-C3-O4-C5 -174°; C3-O4-C5-C6 -1°; C5-C6-Si7-C8 122°; C1-C2-P11-C12 146°", "relative_energy_kj_per_mol": 2.23}
{"conformer": "5", "shape": "C1-C2-C3-O4 1°; C2-C3-O4-C5 -180°; C3-O4-C5-C6 0°; C5-C6-Si7-C8 0°; C1-C2-P11-C12 48°", "relative_energy_kj_per_mol": 6.98}